## Computed geometry (gas phase, Å, at the energy minimum)

22
C8H11F3
C 1.186 1.761 0.795
C -1.669 -1.945 0.624
H 2.252 1.937 0.683
H -1.517 -3.001 0.781
H 1.528 -0.288 1.505
H 0.303 -1.727 -0.338
H 0.718 2.653 1.204
C -0.308 0.232 0.431
C 1.351 0.700 -1.506
F 0.678 0.096 -2.493
F 2.212 -0.203 -1.008
C -1.837 -1.458 -0.789
H -1.256 0.685 0.729
H -0.194 1.995 -0.978
C 0.752 0.474 1.533
C -0.570 -1.162 -0.041
H 0.388 0.579 2.552
F 2.093 1.665 -2.072
H -1.796 -2.184 -1.586
C 0.434 1.270 -0.465
H -2.234 -1.447 1.398
H -2.515 -0.634 -0.958
SMILES: FC(F)(F)[C@@H]1CC[C@@H]1C1CC1

22
C8H11F3
H 0.303 -1.641 -3.161
C -1.533 0.988 -0.373
H -0.781 -0.926 0.336
H -0.716 -2.228 -1.773
H 0.885 0.411 -1.871
H 0.917 1.603 0.490
C 0.141 -1.656 -2.095
C -1.215 1.588 1.014
H -1.246 2.668 1.128
F 1.894 -0.334 1.908
H -2.533 0.597 -0.541
H 2.322 -1.613 -1.659
H -1.279 1.682 -1.173
C 1.347 -1.640 -1.197
H -1.811 1.122 1.796
H 1.298 -2.198 -0.274
F 1.058 1.284 3.066
C 0.175 0.929 0.918
C 0.478 -0.420 -1.307
C -0.390 -0.032 -0.155
C 0.762 0.338 2.162
F -0.075 -0.522 2.760
SMILES: FC(F)(F)[C@@H]1CC[C@H]1C1CC1

25
C9H13F3
H -2.387 -0.741 -0.352
H -1.081 1.252 -0.084
H 2.474 1.566 0.405
C -1.404 -0.739 -0.818
C 0.292 0.163 2.115
C 1.528 1.464 0.931
H 1.489 1.770 3.176
C -0.449 0.419 -0.402
H 2.413 0.370 2.606
H 1.285 -0.612 0.342
H -2.177 0.402 -2.512
F -0.733 -2.480 0.623
H 0.210 -0.820 2.572
H -0.617 0.730 2.322
C -0.074 0.601 -1.892
H 0.954 2.385 0.815
C -0.867 -2.131 -0.664
H 0.847 0.073 -2.133
H -0.012 1.620 -2.267
H -1.208 -0.978 -3.052
C 1.553 1.006 2.405
C 0.647 0.232 0.612
F 0.333 -2.300 -1.242
C -1.321 -0.225 -2.276
F -1.692 -3.028 -1.227
SMILES: FC(F)(F)[C@@H]1CC[C@@H]1C1CCC1